## Calculated bond lengths and angles (isolated molecules, atoms numbered as in the SMILES, hydrogens last)

### CNC(=O)c1cc(B(O)O)nnc1NC(=O)[C@H]1CCC[C@]1(O)NC

bond,length (Å)
C1-N2,1.452
N2-C3,1.342
C3=O4,1.227
C3-C5,1.497
C5:C6,1.376
C6:C7,1.401
C7-B8,1.572
B8-O9,1.358
B8-O10,1.352
C7:N11,1.337
N11:N12,1.327
N12:C13,1.330
C13-N14,1.389
N14-C15,1.381
C15=O16,1.216
C15-C17,1.501
C17-C18,1.526
C18-C19,1.548
C19-C20,1.536
C20-C21,1.523
C21-O22,1.421
C21-N23,1.442
N23-C24,1.462
C13:C5,1.407
C21-C17,1.558

angle,value (degrees)
C1-N2-C3,119.5
N2-C3-O4,123.4
N2-C3-C5,116.0
O4-C3-C5,120.5
C3-C5-C6,122.1
C3-C5-C13,121.5
C6-C5-C13,116.0
C5-C6-C7,118.8
C6-C7-B8,124.6
C6-C7-N11,121.4
B8-C7-N11,114.0
C7-B8-O9,118.5
C7-B8-O10,119.9
O9-B8-O10,121.7

### CNC(=O)c1cc(S(N)(=O)=O)c[nH]1

bond,length (Å)
C1-N2,1.448
N2-C3,1.348
C3=O4,1.225
C3-C5,1.474
C5:C6,1.376
C6:C7,1.417
C7-S8,1.729
S8-N9,1.648
S8=O10,1.429
S8=O11,1.427
C7:C12,1.380
C12:N13,1.352
N13:C5,1.369

angle,value (degrees)
C1-N2-C3,120.7
N2-C3-O4,123.0
N2-C3-C5,116.8
O4-C3-C5,120.2
C3-C5-C6,135.0
C3-C5-N13,117.0
C6-C5-N13,108.1
C5-C6-C7,106.2
C6-C7-S8,127.6
C6-C7-C12,108.3
S8-C7-C12,124.1
C7-S8-N9,103.6
C7-S8-O10,106.6
C7-S8-O11,108.9

### CNC(=O)c1cccc2ncnnc12

bond,length (Å)
C1-N2,1.446
N2-C3,1.342
C3=O4,1.224
C3-C5,1.515
C5:C6,1.372
C6:C7,1.416
C7:C8,1.366
C8:C9,1.414
C9:N10,1.352
N10:C11,1.311
C11:N12,1.358
N12:N13,1.300
N13:C14,1.359
C14:C5,1.431
C14:C9,1.417

angle,value (degrees)
C1-N2-C3,119.8
N2-C3-O4,122.6
N2-C3-C5,117.7
O4-C3-C5,119.6
C3-C5-C6,115.6
C3-C5-C14,126.7
C6-C5-C14,117.6
C5-C6-C7,122.2
C6-C7-C8,120.9
C7-C8-C9,118.8
C8-C9-N10,119.6
C8-C9-C14,120.4
N10-C9-C14,120.0
C9-N10-C11,115.3

### CNC(=O)c1ccccc1B(O)OC(=O)O

bond,length (Å)
C1-N2,1.450
N2-C3,1.343
C3=O4,1.235
C3-C5,1.498
C5:C6,1.397
C6:C7,1.389
C7:C8,1.387
C8:C9,1.389
C9:C10,1.402
C10-B11,1.578
B11-O12,1.347
B11-O13,1.381
O13-C14,1.370
C14=O15,1.189
C14-O16,1.328
C10:C5,1.412

angle,value (degrees)
C1-N2-C3,120.7
N2-C3-O4,120.0
N2-C3-C5,116.0
O4-C3-C5,124.1
C3-C5-C6,117.2
C3-C5-C10,122.6
C6-C5-C10,120.2
C5-C6-C7,121.1
C6-C7-C8,119.5
C7-C8-C9,119.7
C8-C9-C10,122.3
C9-C10-B11,115.4
C9-C10-C5,117.2
B11-C10-C5,127.4